Effects of one substituent (calculated, isolated molecules, 298.15 K, ±1.9 kJ/mol):

Bond dissociation enthalpy:

substituent	molecule	product	bond dissociation enthalpy (kJ/mol)
acetamido	CC(=O)NC(C)CCS	[CH2]C(CCS)NC(C)=O + [H]	417.3
bromo	CC(Br)CCS	[CH2]C(Br)CCS + [H]	417.7
tert-butyl	CC(CCS)C(C)(C)C	[CH2]C(CCS)C(C)(C)C + [H]	419.0
methylthio	CSC(C)CCS	[CH2]C(CCS)SC + [H]	421.3
mercapto	CC(S)CCS	[CH2]C(S)CCS + [H]	421.7
aminomethyl	CC(CN)CCS	[CH2]C(CN)CCS + [H]	421.8
phosphono	CC(CCS)P(=O)(O)O	[CH2]C(CCS)P(=O)(O)O + [H]	421.8
hydroxymethyl	CC(CO)CCS	[CH2]C(CO)CCS + [H]	422.6
ethyl	CCC(C)CCS	[CH2]C(CC)CCS + [H]	423.1
isopropyl	CC(C)C(C)CCS	[CH2]C(CCS)C(C)C + [H]	423.1
acetyl	CC(=O)C(C)CCS	[CH2]C(CCS)C(C)=O + [H]	423.5
methylsulfonyl	CC(CCS)S(C)(=O)=O	[CH2]C(CCS)S(C)(=O)=O + [H]	424.0
H	CCCCS	[CH2]CCCS + [H]	424.1
phenyl	CC(CCS)c1ccccc1	[CH2]C(CCS)c1ccccc1 + [H]	424.5
benzyl	CC(CCS)Cc1ccccc1	[CH2]C(CCS)Cc1ccccc1 + [H]	424.6
cyclopropyl	CC(CCS)C1CC1	[CH2]C(CCS)C1CC1 + [H]	425.3
formyl	CC(C=O)CCS	[CH2]C(C=O)CCS + [H]	425.4
chloro	CC(Cl)CCS	[CH2]C(Cl)CCS + [H]	425.5
methyl	CC(C)CCS	[CH2]C(C)CCS + [H]	425.5
dimethylamino	CC(CCS)N(C)C	[CH2]C(CCS)N(C)C + [H]	426.4
methoxy	COC(C)CCS	[CH2]C(CCS)OC + [H]	426.5
vinyl	C=CC(C)CCS	[CH2]C(C=C)CCS + [H]	427.4
amino	CC(N)CCS	[CH2]C(N)CCS + [H]	427.4
carbamoyl	CC(CCS)C(N)=O	[CH2]C(CCS)C(N)=O + [H]	427.5
carboxy	CC(CCS)C(=O)O	[CH2]C(CCS)C(=O)O + [H]	427.5
methoxycarbonyl	COC(=O)C(C)CCS	[CH2]C(CCS)C(=O)OC + [H]	427.8
nitroamino	CC(CCS)N[N+](=O)[O-]	[CH2]C(CCS)N[N+](=O)[O-] + [H]	428.5
trifluoromethyl	CC(CCS)C(F)(F)F	[CH2]C(CCS)C(F)(F)F + [H]	428.7
ethynyl	C#CC(C)CCS	C#CC([CH2])CCS + [H]	429.0
hydroxy	CC(O)CCS	[CH2]C(O)CCS + [H]	429.7
methylperoxy	COOC(C)CCS	[CH2]C(CCS)OOC + [H]	429.9
cyano	CC(C#N)CCS	[CH2]C(C#N)CCS + [H]	431.0
nitro	CC(CCS)[N+](=O)[O-]	[CH2]C(CCS)[N+](=O)[O-] + [H]	431.4
fluoro	CC(F)CCS	[CH2]C(F)CCS + [H]	431.6
methylsulfonyloxy	CC(CCS)OS(C)(=O)=O	[CH2]C(CCS)OS(C)(=O)=O + [H]	431.9
acetoxy	CC(=O)OC(C)CCS	[CH2]C(CCS)OC(C)=O + [H]	435.3

Deprotonation enthalpy:

substituent	molecule	product	deprotonation enthalpy (kJ/mol)
carboxy	O=C(O)COC[N+](=O)[O-]	O=C(O)CO[CH-][N+](=O)[O-]	1401.2
methylsulfonyl	CS(=O)(=O)COC[N+](=O)[O-]	CS(=O)(=O)CO[CH-][N+](=O)[O-]	1422.4
carbamoyl	NC(=O)COC[N+](=O)[O-]	NC(=O)CO[CH-][N+](=O)[O-]	1426.3
nitro	O=[N+]([O-])COC[N+](=O)[O-]	O=[N+]([O-])[CH-]OC[N+](=O)[O-]	1438.9
acetamido	CC(=O)NCOC[N+](=O)[O-]	CC(=O)NCO[CH-][N+](=O)[O-]	1443.6
cyano	N#CCOC[N+](=O)[O-]	N#CCO[CH-][N+](=O)[O-]	1445.2
hydroxymethyl	O=[N+]([O-])COCCO	O=[N+]([O-])[CH-]OCCO	1448.2
hydroxy	O=[N+]([O-])COCO	O=[N+]([O-])[CH-]OCO	1448.4
bromo	O=[N+]([O-])COCBr	O=[N+]([O-])[CH-]OCBr	1454.7
trifluoromethyl	O=[N+]([O-])COCC(F)(F)F	O=[N+]([O-])[CH-]OCC(F)(F)F	1456.3
acetyl	CC(=O)COC[N+](=O)[O-]	CC(=O)CO[CH-][N+](=O)[O-]	1456.9
chloro	O=[N+]([O-])COCCl	O=[N+]([O-])[CH-]OCCl	1460.3
formyl	O=CCOC[N+](=O)[O-]	O=CCO[CH-][N+](=O)[O-]	1461.9
fluoro	O=[N+]([O-])COCF	O=[N+]([O-])[CH-]OCF	1468.5
mercapto	O=[N+]([O-])COCS	O=[N+]([O-])[CH-]OCS	1470.2
acetoxy	CC(=O)OCOC[N+](=O)[O-]	CC(=O)OCO[CH-][N+](=O)[O-]	1470.9
methylthio	CSCOC[N+](=O)[O-]	CSCO[CH-][N+](=O)[O-]	1475.3
amino	NCOC[N+](=O)[O-]	NCO[CH-][N+](=O)[O-]	1475.5
benzyl	O=[N+]([O-])COCCc1ccccc1	O=[N+]([O-])[CH-]OCCc1ccccc1	1476.7
aminomethyl	NCCOC[N+](=O)[O-]	NCCO[CH-][N+](=O)[O-]	1477.4
phenyl	O=[N+]([O-])COCc1ccccc1	O=[N+]([O-])[CH-]OCc1ccccc1	1478.8
2-furyl	O=[N+]([O-])COCc1ccco1	O=[N+]([O-])[CH-]OCc1ccco1	1479.9
ethynyl	C#CCOC[N+](=O)[O-]	C#CCO[CH-][N+](=O)[O-]	1480.0
methoxycarbonyl	COC(=O)COC[N+](=O)[O-]	COC(=O)CO[CH-][N+](=O)[O-]	1480.2
dimethylamino	CN(C)COC[N+](=O)[O-]	CN(C)CO[CH-][N+](=O)[O-]	1485.2
H	COC[N+](=O)[O-]	CO[CH-][N+](=O)[O-]	1485.5
cyclopropyl	O=[N+]([O-])COCC1CC1	O=[N+]([O-])[CH-]OCC1CC1	1487.1
tert-butyl	CC(C)(C)COC[N+](=O)[O-]	CC(C)(C)CO[CH-][N+](=O)[O-]	1489.0
methoxy	COCOC[N+](=O)[O-]	COCO[CH-][N+](=O)[O-]	1489.9
isopropyl	CC(C)COC[N+](=O)[O-]	CC(C)CO[CH-][N+](=O)[O-]	1491.7
vinyl	C=CCOC[N+](=O)[O-]	C=CCO[CH-][N+](=O)[O-]	1492.3
ethyl	CCCOC[N+](=O)[O-]	CCCO[CH-][N+](=O)[O-]	1493.2
methyl	CCOC[N+](=O)[O-]	CCO[CH-][N+](=O)[O-]	1495.1